Relaxed molecules, computed positions (bohr). Atoms in no particular order

C1: at (3.729, -1.044, 0.649)
S2: at (1.691, 1.911, -3.828)
H3: at (2.063, -3.597, 5.921)
H4: at (4.514, -1.097, -1.256)
O5: at (2.565, 1.402, 1.078)
H6: at (-0.903, -4.921, 5.174)
H7: at (-6.900, 5.383, -3.742)
H8: at (3.683, -6.831, -1.296)
C9: at (-5.032, 6.225, -3.764)
C10: at (0.432, -3.432, 4.672)
C11: at (3.093, -6.694, 0.673)
H12: at (1.880, -8.313, 1.077)
H13: at (-0.940, -3.543, -2.778)
O14: at (-1.215, 6.266, -1.511)
C15: at (1.622, 2.680, -0.852)
H16: at (-4.142, 5.909, -5.591)
H17: at (2.012, 6.462, 0.470)
H18: at (-0.413, 4.685, 1.976)
Si19: at (1.371, -3.675, 1.282)
H20: at (4.771, -6.861, 1.855)
C21: at (0.497, 5.103, 0.182)
H22: at (5.271, -1.120, 2.011)
H23: at (-2.819, -4.833, -0.333)
O24: at (-3.967, 3.177, -0.551)
H25: at (-2.373, -1.533, -0.542)
C26: at (-3.430, 5.018, -1.775)
H27: at (-0.477, -1.619, 5.045)
C28: at (-1.448, -3.360, -0.790)
H29: at (-5.145, 8.253, -3.457)

Bonds of each atom but hydrogen, with their lengths:
C1: H4 2.061, O5 2.743, Si19 3.589, H22 2.059
S2: C15 3.075
O5: C1 2.743, C15 2.499
C9: H7 2.049, H16 2.057, C26 2.825, H29 2.054
C10: H3 2.061, H6 2.062, Si19 3.526, H27 2.062
C11: H8 2.060, H12 2.063, Si19 3.529, H20 2.059
O14: C21 2.674, C26 2.556
C15: S2 3.075, O5 2.499, C21 2.865
Si19: C1 3.589, C10 3.526, C11 3.529, C28 3.513
C21: O14 2.674, C15 2.865, H17 2.055, H18 2.055
O24: C26 2.275
C26: C9 2.825, O14 2.556, O24 2.275
C28: H13 2.060, Si19 3.513, H23 2.064, H25 2.063

Double bonds: S2=C15, O24=C26

SMILES: CC(=O)OCC(=S)OC[Si](C)(C)C

Atoms in the order of the SMILES: C9, C26, O24, O14, C21, C15, S2, O5, C1, Si19, C11, C28, C10

---

H1: at (-3.366, 3.008, -4.472)
C2: at (5.230, -4.044, 1.834)
H3: at (7.933, -1.498, 0.194)
H4: at (-6.354, -1.759, -3.129)
H5: at (-1.745, 4.961, -0.002)
H6: at (0.595, 3.230, -1.575)
C7: at (4.515, 0.409, 1.233)
H8: at (1.540, 4.121, 3.060)
H9: at (5.183, 2.237, 0.603)
C10: at (2.835, -4.269, 2.887)
C11: at (-0.815, 3.113, -0.069)
C12: at (6.069, -1.695, 1.006)
C13: at (0.423, 2.496, 2.460)
H14: at (2.171, -6.089, 3.536)
H15: at (6.437, -5.683, 1.668)
C16: at (1.281, -2.160, 3.108)
C17: at (-6.024, 0.014, -4.107)
C18: at (-2.834, 1.244, -0.828)
O19: at (-3.899, -0.102, 0.684)
H20: at (-2.024, -0.033, -4.535)
H21: at (-1.044, 2.189, 3.870)
H22: at (-0.592, -2.342, 3.907)
C23: at (-3.460, 1.135, -3.619)
F24: at (-6.333, -0.366, -6.630)
C25: at (2.104, 0.205, 2.288)
F26: at (-7.836, 1.679, -3.373)

Bonds of each atom but hydrogen, with their lengths:
C2: C10 2.626, C12 2.628, H15 2.042
C7: H9 2.046, C12 2.626, C25 2.640
C10: C2 2.626, H14 2.043, C16 2.629
C11: H5 2.070, H6 2.066, C13 2.883, C18 2.854
C12: C2 2.628, H3 2.043, C7 2.626
C13: H8 2.061, C11 2.883, H21 2.058, C25 2.847
C16: C10 2.629, H22 2.044, C25 2.635
C17: H4 2.052, C23 2.841, F24 2.570, F26 2.568
C18: C11 2.854, O19 2.287, C23 2.862
O19: C18 2.287
C23: H1 2.060, C17 2.841, C18 2.862, H20 2.065
F24: C17 2.570
C25: C7 2.640, C13 2.847, C16 2.635
F26: C17 2.568

Double bond: C18=O19
Aromatic bonds: C2:C10, C2:C12, C7:C12, C7:C25, C10:C16, C16:C25

SMILES: O=C(CCc1ccccc1)CC(F)F

Atoms in the order of the SMILES: O19, C18, C11, C13, C25, C7, C12, C2, C10, C16, C23, C17, F24, F26

---

C1: at (0.543, 0.702, -1.883)
O2: at (0.201, -0.056, 2.443)
C3: at (0.207, -3.758, -0.347)
H4: at (0.940, 7.066, -3.158)
H5: at (-1.604, -4.566, 0.214)
H6: at (-3.297, -1.468, 3.522)
H7: at (0.378, 4.126, 0.343)
H8: at (1.158, 4.395, -5.397)
C9: at (0.916, 5.051, -3.475)
H10: at (-1.259, -0.338, 5.934)
H11: at (0.515, -4.198, -2.327)
H12: at (1.674, -4.677, 0.771)
C13: at (0.603, 3.422, -1.563)
C14: at (0.272, -0.959, 0.019)
H15: at (0.753, -0.050, -3.774)
C16: at (-1.343, -1.390, 4.177)
H17: at (-0.656, -3.304, 4.505)

Bonds of each atom but hydrogen, with their lengths:
C1: C13 2.739, C14 2.540, H15 2.046
O2: C14 2.588, C16 2.678
C3: H5 2.061, H11 2.052, H12 2.061, C14 2.824
C9: H4 2.040, H8 2.045, C13 2.531
C13: C1 2.739, H7 2.044, C9 2.531
C14: C1 2.540, O2 2.588, C3 2.824
C16: O2 2.678, H6 2.062, H10 2.050, H17 2.060

Double bonds: C1=C14, C9=C13

SMILES: C=C/C=C(/C)OC

Atoms in the order of the SMILES: C9, C13, C1, C14, C3, O2, C16

---

C1: at (-0.281, -3.885, -3.331)
C2: at (0.913, -0.444, -0.580)
H3: at (4.589, 3.321, -0.603)
H4: at (-0.488, -5.421, -1.952)
H5: at (3.026, 1.735, -4.763)
C6: at (5.352, 1.557, -1.283)
H7: at (-4.601, -1.684, -3.374)
C8: at (4.436, 0.617, -3.803)
C9: at (-3.544, -1.165, -1.686)
C10: at (3.603, -0.675, -1.413)
H11: at (-4.599, 3.309, 7.760)
H12: at (-3.971, 0.784, -1.217)
N13: at (-0.876, -1.432, -2.254)
C14: at (-1.925, 2.341, 4.933)
H15: at (4.478, -2.485, -1.032)
H16: at (7.294, 1.201, -0.775)
H17: at (-4.169, -2.371, -0.122)
C18: at (-4.584, 2.433, 5.908)
O19: at (-0.120, 3.306, 5.916)
H20: at (-5.746, 3.529, 4.611)
H21: at (5.758, -0.353, -5.015)
H22: at (-5.366, 0.535, 6.003)
H23: at (-1.562, -4.246, -4.897)
H24: at (2.053, 1.620, 2.648)
C25: at (0.524, 0.758, 1.622)
H26: at (1.641, -3.900, -4.052)
O27: at (-1.837, 1.010, 2.749)

Bonds of each atom but hydrogen, with their lengths:
C1: H4 2.075, N13 2.744, H23 2.055, H26 2.053
C2: C10 2.825, N13 2.642, C25 2.539
C6: H3 2.039, C8 2.841, C10 2.839, H16 2.039
C8: H5 2.040, C6 2.841, C10 2.842, H21 2.039
C9: H7 2.058, H12 2.050, N13 2.741, H17 2.072
C10: C2 2.825, C6 2.839, C8 2.842, H15 2.046
N13: C1 2.744, C2 2.642, C9 2.741
C14: C18 2.834, O19 2.271, O27 2.559
C18: H11 2.049, C14 2.834, H20 2.058, H22 2.055
O19: C14 2.271
C25: C2 2.539, H24 2.033, O27 2.628
O27: C14 2.559, C25 2.628

Double bonds: C2=C25, C14=O19

SMILES: CC(=O)O/C=C(/C1CC1)N(C)C

Atoms in the order of the SMILES: C18, C14, O19, O27, C25, C2, C10, C8, C6, N13, C1, C9

---

H1: at (-0.052, 5.320, -2.387)
C2: at (-1.752, 4.744, -1.387)
H3: at (-2.667, 6.405, -0.592)
C4: at (3.250, -6.042, -3.321)
H5: at (3.207, -7.550, -1.937)
C6: at (2.928, -3.432, -2.460)
C7: at (-3.386, 2.007, 2.097)
H8: at (3.431, -4.082, 1.602)
H9: at (-3.039, 3.862, -2.729)
O10: at (0.137, 0.812, -0.527)
C11: at (-3.745, 2.383, 4.557)
H12: at (-5.439, 1.744, 5.500)
C13: at (2.570, -2.840, 0.228)
H14: at (0.230, 3.762, 2.023)
O15: at (5.378, -4.400, -3.145)
H16: at (1.031, -0.486, 3.069)
C17: at (-1.095, 2.896, 0.692)
H18: at (-2.349, 3.358, 5.690)
H19: at (2.700, -6.553, -5.225)
H20: at (2.178, -2.072, -3.790)
C21: at (1.267, -0.853, 1.070)
H22: at (-4.786, 1.018, 0.974)

Bonds of each atom but hydrogen, with their lengths:
C2: H1 2.055, H3 2.056, H9 2.058, C17 2.858
C4: H5 2.047, C6 2.767, O15 2.694, H19 2.047
C6: C4 2.767, C13 2.776, O15 2.722, H20 2.045
C7: C11 2.514, C17 2.831, H22 2.049
O10: C17 2.711, C21 2.569
C11: C7 2.514, H12 2.041, H18 2.045
C13: C6 2.776, H8 2.042, C21 2.521
O15: C4 2.694, C6 2.722
C17: C2 2.858, C7 2.831, O10 2.711, H14 2.068
C21: O10 2.569, C13 2.521, H16 2.046

Double bonds: C7=C11, C13=C21

SMILES: C=C[C@H](C)O/C=C\[C@@H]1CO1

Atoms in the order of the SMILES: C11, C7, C17, C2, O10, C21, C13, C6, C4, O15

---

C1: at (-0.425, -0.457, -0.883)
H2: at (-1.954, 3.335, 5.145)
H3: at (-2.123, 1.813, -5.253)
H4: at (-1.094, -4.273, 0.590)
H5: at (2.765, -0.803, -3.478)
H6: at (0.788, 1.505, -7.051)
C7: at (0.428, 1.878, 0.592)
H8: at (-2.271, -1.264, 3.956)
C9: at (0.095, 3.129, 5.205)
H10: at (3.009, 0.923, 3.438)
O11: at (0.641, 3.980, -0.268)
C12: at (-0.255, -1.475, 3.556)
H13: at (0.566, -2.605, 5.068)
C14: at (0.112, -2.641, 0.933)
H15: at (-2.460, -2.925, -4.988)
C16: at (0.949, 1.139, 3.326)
H17: at (-2.480, -0.249, -1.087)
H18: at (2.072, -3.253, 0.705)
C19: at (0.723, -0.666, -3.465)
H20: at (0.632, 2.614, 7.124)
H21: at (0.932, 4.951, 4.748)
C22: at (-0.649, -2.123, -5.482)
H23: at (0.453, -3.236, -6.790)
C24: at (-0.452, 0.709, -5.643)

Bonds of each atom but hydrogen, with their lengths:
C1: C7 2.891, C14 2.891, H17 2.076, C19 2.833
C7: C1 2.891, O11 2.281, C16 2.880
C9: H2 2.060, C16 2.867, H20 2.058, H21 2.056
O11: C7 2.281
C12: H8 2.066, H13 2.058, C14 2.894, C16 2.887
C14: C1 2.891, H4 2.058, C12 2.894, H18 2.066
C16: C7 2.880, C9 2.867, H10 2.074, C12 2.887
C19: C1 2.833, H5 2.047, C22 2.841, C24 2.831
C22: H15 2.041, C19 2.841, H23 2.041, C24 2.843
C24: H3 2.040, H6 2.038, C19 2.831, C22 2.843

Double bond: C7=O11

SMILES: C[C@H]1CC[C@H](C2CC2)C1=O

Atoms in the order of the SMILES: C9, C16, C12, C14, C1, C19, C24, C22, C7, O11